Acidities (calculated, isolated molecules, 298.15 K, machine-learned potential, ±0.5 kcal/mol)

C=CC=C(C)O:

ion formed: atom; deprotonation enthalpy (kcal/mol)
C=CC=C(C)[O-]: O; 347.3

C=C(C=CB(O)O)OC:

C=C(C=CB([O-])O)OC: O; 356.5

N#CC1CCN(N)C1:

N#C[C-]1CCN(N)C1: C; 370.4
N#CC1CCN([NH-])C1: N; 379.2

CN(C=CC=O)CS(C)=O:

CN(C=CC=O)[CH-]S(C)=O: C; 356.0
[CH2-]S(=O)CN(C)C=CC=O: C; 359.2